Calculated deprotonation enthalpies (isolated molecules, 298.15 K, ±2 kJ/mol)

**CN(C)c1cocc1O**

ion formed	atom	deprotonation enthalpy (kJ/mol)
CN(C)c1cocc1[O-]	O	1469.5

**C#CCCN(C)C=CCC**

ion formed	atom	deprotonation enthalpy (kJ/mol)
[C-]#CCCN(C)C=CCC	C	1579.2

**CC(=O)OC1CCN(OC(C)=O)CC1**

ion formed	atom	deprotonation enthalpy (kJ/mol)
[CH2-]C(=O)OC1CCN(OC(C)=O)CC1	C	1538.3
[CH2-]C(=O)ON1CCC(OC(C)=O)CC1	C	1540.9

**COC(=O)C1CC(C(C)C)OC1=O**

ion formed	atom	deprotonation enthalpy (kJ/mol)
COC(=O)[C-]1CC(C(C)C)OC1=O	C	1438.1

**Cc1n[nH]nc1C(C)(CF)CS(N)(=O)=O**

ion formed	atom	deprotonation enthalpy (kJ/mol)
Cc1n[n-]nc1C(C)(CF)CS(N)(=O)=O	N	1370.9
Cc1n[nH]nc1C(C)(CF)CS([NH-])(=O)=O	N	1421.5
Cc1n[nH]nc1C(C)([CH-]S(N)(=O)=O)CF	C	1504.6

**CC(=O)Oc1ccc(C(F)(F)F)[nH]1**

ion formed	atom	deprotonation enthalpy (kJ/mol)
CC(=O)Oc1ccc(C(F)(F)F)[n-]1	N	1388.6
[CH2-]C(=O)Oc1ccc(C(F)(F)F)[nH]1	C	1463.1

**C#CCNS(=O)(=O)CC1CC1**

ion formed	atom	deprotonation enthalpy (kJ/mol)
C#CC[N-]S(=O)(=O)CC1CC1	N	1429.0
[C-]#CCNS(=O)(=O)CC1CC1	C	1518.5
C#CCNS(=O)(=O)[CH-]C1CC1	C	1519.1

**C=Cc1cocc1S(C)(=O)=O**

ion formed	atom	deprotonation enthalpy (kJ/mol)
C=Cc1cocc1S([CH2-])(=O)=O	C	1513.2